Bond dissociation enthalpy by substituent (calculated, gas phase, 298.15 K, ±2 kJ/mol):

substituent	molecule	product	bond dissociation enthalpy (kJ/mol)
dimethylamino	CN(C)CC(=O)N(C)CC(N)=O	CN(C)[CH]C(=O)N(C)CC(N)=O + [H]	349
acetamido	CC(=O)NCC(=O)N(C)CC(N)=O	CC(=O)N[CH]C(=O)N(C)CC(N)=O + [H]	363
acetyl	CC(=O)CC(=O)N(C)CC(N)=O	CC(=O)[CH]C(=O)N(C)CC(N)=O + [H]	390
vinyl	C=CCC(=O)N(C)CC(N)=O	C=C[CH]C(=O)N(C)CC(N)=O + [H]	352
methoxy	COCC(=O)N(C)CC(N)=O	CO[CH]C(=O)N(C)CC(N)=O + [H]	376
tert-butyl	CN(CC(N)=O)C(=O)CC(C)(C)C	CN(CC(N)=O)C(=O)[CH]C(C)(C)C + [H]	397
benzyl	CN(CC(N)=O)C(=O)CCc1ccccc1	CN(CC(N)=O)C(=O)[CH]Cc1ccccc1 + [H]	397
mercapto	CN(CC(N)=O)C(=O)CS	CN(CC(N)=O)C(=O)[CH]S + [H]	353

substituent	molecule	product	bond dissociation enthalpy (kJ/mol)
dihydroxyboryl	N#CCCC(CO)B(O)O	N#CCCC(C[O])B(O)O + [H]	441
methyl	CC(CO)CCC#N	CC(C[O])CCC#N + [H]	443
H	N#CCCCCO	N#CCCCC[O] + [H]	440
4-aminophenyl	N#CCCC(CO)c1ccc(N)cc1	N#CCCC(C[O])c1ccc(N)cc1 + [H]	441
isopropenyl	C=C(C)C(CO)CCC#N	C=C(C)C(C[O])CCC#N + [H]	440
methoxy	COC(CO)CCC#N	COC(C[O])CCC#N + [H]	439

substituent	molecule	product	bond dissociation enthalpy (kJ/mol)
cyano	N#Cc1cccc(C(=O)CCc2ccccc2)c1	N#Cc1c[c]cc(C(=O)CCc2ccccc2)c1 + [H]	474
mercapto	O=C(CCc1ccccc1)c1cccc(S)c1	O=C(CCc1ccccc1)c1c[c]cc(S)c1 + [H]	471
H	O=C(CCc1ccccc1)c1ccccc1	O=C(CCc1ccccc1)c1c[c]ccc1 + [H]	471
fluoro	O=C(CCc1ccccc1)c1cccc(F)c1	O=C(CCc1ccccc1)c1c[c]cc(F)c1 + [H]	473
ethynyl	C#Cc1cccc(C(=O)CCc2ccccc2)c1	C#Cc1c[c]cc(C(=O)CCc2ccccc2)c1 + [H]	472
amino	Nc1cccc(C(=O)CCc2ccccc2)c1	Nc1c[c]cc(C(=O)CCc2ccccc2)c1 + [H]	470
methyl	Cc1cccc(C(=O)CCc2ccccc2)c1	Cc1c[c]cc(C(=O)CCc2ccccc2)c1 + [H]	471
chloro	O=C(CCc1ccccc1)c1cccc(Cl)c1	O=C(CCc1ccccc1)c1c[c]cc(Cl)c1 + [H]	472